## Computed conformers (isolated molecules, atoms numbered as in the SMILES, hydrogens last, from a machine-learned potential, ±0.004 eV)

### CC#CCSSCc1ccc(C(F)(F)F)cc1

{"conformer": "1", "shape": "C3-C4-S5-S6 -176°; C4-S5-S6-C7 91°; S5-S6-C7-C8 -59°; S6-C7-C8-C9 -78°; C10-C11-C12-F13 -158°", "relative_energy_ev": 0.000}
{"conformer": "2", "shape": "C3-C4-S5-S6 -180°; C4-S5-S6-C7 -91°; S5-S6-C7-C8 61°; S6-C7-C8-C9 76°; C10-C11-C12-F13 -156°", "relative_energy_ev": 0.000}
{"conformer": "3", "shape": "C3-C4-S5-S6 178°; C4-S5-S6-C7 -91°; S5-S6-C7-C8 59°; S6-C7-C8-C9 78°; C10-C11-C12-F13 -143°", "relative_energy_ev": 0.001}
{"conformer": "4", "shape": "C3-C4-S5-S6 -73°; C4-S5-S6-C7 86°; S5-S6-C7-C8 56°; S6-C7-C8-C9 -100°; C10-C11-C12-F13 -32°", "relative_energy_ev": 0.012}
{"conformer": "5", "shape": "C3-C4-S5-S6 -55°; C4-S5-S6-C7 -89°; S5-S6-C7-C8 58°; S6-C7-C8-C9 -105°; C10-C11-C12-F13 -34°", "relative_energy_ev": 0.015}

### O=C1OC[C@@H](OC(F)(F)F)[C@@H]1Cc1ccccc1

{"conformer": "1", "shape": "C4-C5-O6-C7 -86°; C5-O6-C7-F8 176°; C5-C11-C12-C13 -50°; C11-C12-C13-C14 96°", "relative_energy_ev": 0.000}
{"conformer": "2", "shape": "C4-C5-O6-C7 -152°; C5-O6-C7-F8 -55°; C5-C11-C12-C13 -53°; C11-C12-C13-C14 -79°", "relative_energy_ev": 0.007}
{"conformer": "3", "shape": "C4-C5-O6-C7 -152°; C5-O6-C7-F8 -58°; C5-C11-C12-C13 65°; C11-C12-C13-C14 72°", "relative_energy_ev": 0.071}
{"conformer": "4", "shape": "C4-C5-O6-C7 -98°; C5-O6-C7-F8 176°; C5-C11-C12-C13 64°; C11-C12-C13-C14 69°", "relative_energy_ev": 0.074}

### O=C1OC[C@@H](OC(F)(F)F)[C@H]1Cc1ccccc1

{"conformer": "1", "shape": "C4-C5-O6-C7 -93°; C5-O6-C7-F8 179°; C5-C11-C12-C13 -65°; C11-C12-C13-C14 -71°", "relative_energy_ev": 0.000}
{"conformer": "2", "shape": "C4-C5-O6-C7 -153°; C5-O6-C7-F8 65°; C5-C11-C12-C13 59°; C11-C12-C13-C14 78°", "relative_energy_ev": 0.041}
{"conformer": "3", "shape": "C4-C5-O6-C7 -83°; C5-O6-C7-F8 57°; C5-C11-C12-C13 59°; C11-C12-C13-C14 77°", "relative_energy_ev": 0.050}
{"conformer": "4", "shape": "C4-C5-O6-C7 -100°; C5-O6-C7-F8 57°; C5-C11-C12-C13 -150°; C11-C12-C13-C14 94°", "relative_energy_ev": 0.085}